Computed enthalpies of isomers (gas phase, 298.15 K):

**C12H12O (±0.6 kcal/mol)**

isomer,relative enthalpy (kcal/mol)
C=C(C)[C@@H]1C=C1Oc1ccccc1,33.6
C#CC[C@@H](C=O)Cc1ccccc1,0.0

**C12H15NO (±0.2 kcal/mol)**

isomer,relative enthalpy (kcal/mol)
C=CC/C(CCc1ccccc1)=N\O,1.3
C=CC/C(CCc1ccccc1)=N/O,0.0

**C12H20ClF2N (±0.3 kcal/mol)**

isomer,relative enthalpy (kcal/mol)
CC[C@@]1(N)C[C@@H]2C[C@@H](Cl)C[C@H]2[C@@H](C(F)F)C1,5.7
CC[C@@]1(N)C[C@@H]2C[C@@H](Cl)C[C@@H]2[C@H](C(F)F)C1,0.8
CC[C@@]1(N)C[C@@H]2C[C@H](Cl)C[C@@H]2[C@@H](C(F)F)C1,0.7
CC[C@@]1(N)C[C@@H]2C[C@H](Cl)C[C@H]2[C@H](C(F)F)C1,0.0

**C10H18N2O2 (±0.2 kcal/mol)**

isomer,relative enthalpy (kcal/mol)
O=[N+]([O-])[C@@]12CCCCC[C@H]1NCCC2,0.3
O=[N+]([O-])[C@@]12CCCCC[C@@H]1NCCC2,0.0

**C9H18O (±0.5 kcal/mol)**

isomer,relative enthalpy (kcal/mol)
OCC1CCCCCCC1,13.4
CC(C)(C)[C@@H]1CCCOC1,7.9
CC(=O)CC(C)(C)C(C)C,0.2
CC[C@@H]1CCC[C@H](CO)C1,0.0

**C10H18ClFO2 (±0.2 kcal/mol)**

isomer,relative enthalpy (kcal/mol)
CC(C)(CCl)[C@@H]1OC[C@H](CCO)[C@@H]1F,1.8
CC(C)(CCl)[C@@H]1OC[C@@H](CCO)[C@@H]1F,1.6
CC(C)(CCl)[C@@H]1OC[C@H](CCO)[C@H]1F,1.4
CC(C)(CCl)[C@@H]1OC[C@@H](CCO)[C@H]1F,0.0